# Conformers, calculated (isolated molecules, atoms numbered as in the SMILES, hydrogens last, ±0.4 kJ/mol)

## CN([C@H]1NC[C@H](S[C@H]2CCCCCNC2)N1)[C@@](F)(C#N)[N+](=O)[O-]

conformer: shape | ΔE (kJ/mol)
- 1: C1-N2-C3-N4 60°; C5-C6-S7-C8 145°; C6-S7-C8-C9 -78°; C1-N2-C17-F18 -97°; N2-C17-N21-O22 -38°; hydrogen bond N14-H···O23 2.14 Å | 0.00
- 2: C1-N2-C3-N4 -81°; C5-C6-S7-C8 155°; C6-S7-C8-C9 59°; C1-N2-C17-F18 57°; N2-C17-N21-O22 -68° | 8.08
- 3: C1-N2-C3-N4 75°; C5-C6-S7-C8 147°; C6-S7-C8-C9 65°; C1-N2-C17-F18 69°; N2-C17-N21-O22 -66°; hydrogen bond N4-H···O22 2.19 Å | 11.68
- 4: C1-N2-C3-N4 -50°; C5-C6-S7-C8 92°; C6-S7-C8-C9 82°; C1-N2-C17-F18 -168°; N2-C17-N21-O22 -84° | 11.96
- 5: C1-N2-C3-N4 62°; C5-C6-S7-C8 155°; C6-S7-C8-C9 71°; C1-N2-C17-F18 -92°; N2-C17-N21-O22 -48° | 14.05

## CN([C@H]1NC[C@@H](S[C@H]2CCCCCNC2)N1)[C@](F)(C#N)[N+](=O)[O-]

- 1: C1-N2-C3-N4 -49°; C5-C6-S7-C8 -80°; C6-S7-C8-C9 87°; C1-N2-C17-F18 -51°; N2-C17-N21-O22 -87° | 0.00
- 2: C1-N2-C3-N4 -70°; C5-C6-S7-C8 -156°; C6-S7-C8-C9 -163°; C1-N2-C17-F18 -62°; N2-C17-N21-O22 -110° | 5.00
- 3: C1-N2-C3-N4 -61°; C5-C6-S7-C8 -69°; C6-S7-C8-C9 173°; C1-N2-C17-F18 167°; N2-C17-N21-O22 -87°; hydrogen bond N16-H···O22 2.28 Å | 10.21
- 4: C1-N2-C3-N4 -49°; C5-C6-S7-C8 79°; C6-S7-C8-C9 169°; C1-N2-C17-F18 81°; N2-C17-N21-O22 62° | 11.82
- 5: C1-N2-C3-N4 170°; C5-C6-S7-C8 -163°; C6-S7-C8-C9 165°; C1-N2-C17-F18 148°; N2-C17-N21-O22 39° | 13.14

## CN([C@H]1NCCCS1)[C@H]1S[C@@H]1C(C)(C)C

- 1: C1-N2-C3-N4 -173°; C1-N2-C9-S10 -53°; S10-C11-C12-C13 -170°; N2 on C3 equatorial | 0.00
- 2: C1-N2-C3-N4 -175°; C1-N2-C9-S10 -46°; S10-C11-C12-C13 73°; N2 on C3 axial | 0.07
- 3: C1-N2-C3-N4 -58°; C1-N2-C9-S10 79°; S10-C11-C12-C13 -48°; N2 on C3 equatorial | 4.20
- 4: C1-N2-C3-N4 -55°; C1-N2-C9-S10 -157°; S10-C11-C12-C13 -166°; N2 on C3 equatorial | 5.09
- 5: C1-N2-C3-N4 172°; C1-N2-C9-S10 64°; S10-C11-C12-C13 -176°; N2 on C3 equatorial | 10.03

## CN([C@H]1NCCCS1)[C@@H]1S[C@H]1C(C)(C)C

- 1: C1-N2-C3-N4 176°; C1-N2-C9-S10 57°; S10-C11-C12-C13 171°; N2 on C3 equatorial | 0.00
- 2: C1-N2-C3-N4 -54°; C1-N2-C9-S10 47°; S10-C11-C12-C13 172°; N2 on C3 equatorial | 2.09
- 3: C1-N2-C3-N4 -57°; C1-N2-C9-S10 -81°; S10-C11-C12-C13 163°; N2 on C3 equatorial | 2.14
- 4: C1-N2-C3-N4 73°; C1-N2-C9-S10 -75°; S10-C11-C12-C13 171°; N2 on C3 equatorial | 2.57
- 5: C1-N2-C3-N4 160°; C1-N2-C9-S10 -75°; S10-C11-C12-C13 172°; N2 on C3 equatorial | 3.85